Computed vibrations (gas phase, harmonic):

O=C(NC1CCCC1)c1ccnnc1, C10H13N3O:

Vibrational wavenumbers, cm⁻¹: 32, 44, 57, 65, 99, 162, 177, 241, 288, 367, 375, 376, 418, 455, 509, 639, 667, 695, 711, 744, 775, 813, 823, 874, 891, 900, 911, 924, 950, 967, 1007, 1014, 1028, 1033, 1069, 1072, 1103, 1110, 1163, 1176, 1197, 1219, 1248, 1251, 1285, 1314, 1319, 1321, 1329, 1355, 1360, 1375, 1396, 1485, 1490, 1501, 1502, 1525, 1548, 1592, 1634, 1736, 3053, 3054, 3059, 3071, 3090, 3096, 3108, 3121, 3132, 3175, 3199, 3219, 3643
Zero-point energy: 141.1 kcal/mol
Entropy at 298.15 K (vibrations below 60 cm^-1 counted as 60): 471.0 J/(mol K)
Rotational constants (GHz): 1.668, 0.357, 0.320

O=C(NC1CCCC1)c1cnnc2ccncc12, C13H14N4O:

Vibrational wavenumbers, cm⁻¹: 24, 40, 57, 66, 79, 131, 148, 173, 197, 232, 256, 349, 369, 387, 418, 430, 472, 480, 520, 550, 606, 640, 676, 694, 697, 771, 796, 816, 823, 828, 835, 848, 899, 905, 912, 927, 940, 960, 965, 1002, 1019, 1028, 1034, 1064, 1066, 1091, 1104, 1168, 1196, 1214, 1219, 1238, 1250, 1254, 1287, 1294, 1309, 1318, 1322, 1331, 1354, 1360, 1380, 1394, 1416, 1478, 1490, 1500, 1503, 1512, 1526, 1551, 1571, 1614, 1647, 1730, 3053, 3055, 3059, 3070, 3093, 3097, 3108, 3121, 3132, 3193, 3194, 3204, 3220, 3636
Zero-point energy: 162.9 kcal/mol
Entropy at 298.15 K (vibrations below 60 cm^-1 counted as 60): 518.0 J/(mol K)
Rotational constants (GHz): 1.025, 0.225, 0.198

O=C(NC1CCCC1)c1cnnc2cnnnc12, C11H12N6O:

Vibrational wavenumbers, cm⁻¹: 23, 43, 60, 69, 86, 108, 169, 172, 207, 243, 266, 350, 372, 392, 426, 436, 480, 515, 550, 583, 639, 658, 689, 694, 701, 773, 804, 822, 822, 847, 855, 885, 899, 910, 917, 941, 970, 971, 988, 1026, 1032, 1066, 1082, 1104, 1110, 1142, 1196, 1217, 1240, 1251, 1258, 1266, 1277, 1304, 1318, 1321, 1328, 1338, 1353, 1360, 1389, 1393, 1477, 1489, 1501, 1503, 1526, 1555, 1591, 1610, 1622, 1734, 3054, 3056, 3060, 3071, 3096, 3098, 3110, 3120, 3129, 3193, 3227, 3508
Zero-point energy: 147.3 kcal/mol
Entropy at 298.15 K (vibrations below 60 cm^-1 counted as 60): 512.9 J/(mol K)
Rotational constants (GHz): 0.763, 0.290, 0.224